Calculated bond dissociation enthalpies (isolated molecules, 298.15 K, machine-learned potential, ±0.5 kcal/mol):

**CC(=N)OCc1ccc(Cl)cc1**

| bond | radicals formed | bond dissociation enthalpy (kcal/mol) |
| --- | --- | --- |
| C-C | [CH3] (methyl radical) + N=[C]OCc1ccc(Cl)cc1 | 95.2 |
| C-O | C[C]=N + [O]Cc1ccc(Cl)cc1 | 98.0 |
| C-O | CC(=N)[O] + [CH2]c1ccc(Cl)cc1 | 66.9 |
| C-C | [CH2]OC(C)=N + Clc1cc[c]cc1 | 102.2 |
| C-Cl | CC(=N)OCc1cc[c]cc1 + [Cl] (chlorine atom) | 97.2 |
| C-H | [CH2]C(=N)OCc1ccc(Cl)cc1 + [H] (hydrogen atom) | 96.3 |
| N-H | CC(=[N])OCc1ccc(Cl)cc1 + [H] (hydrogen atom) | 98.3 |
| C-H | CC(=N)O[CH]c1ccc(Cl)cc1 + [H] (hydrogen atom) | 87.9 |
| C-H | CC(=N)OCc1[c]cc(Cl)cc1 + [H] (hydrogen atom) | 113.0 |
| C-H | CC(=N)OCc1c[c]c(Cl)cc1 + [H] (hydrogen atom) | 114.3 |

**C=CCOc1cccc(SC)c1**

| bond | radicals formed | bond dissociation enthalpy (kcal/mol) |
| --- | --- | --- |
| C-C | [CH]=C (vinyl radical) + [CH2]Oc1cccc(SC)c1 | 98.1 |
| C-O | [CH2]C=C (allyl radical) + CSc1cccc([O])c1 | 50.9 |
| C-O | C=CC[O] + CSc1c[c]ccc1 | 102.0 |
| C-S | C=CCOc1c[c]ccc1 + C[S] | 86.4 |
| C-S | C=CCOc1cccc([S])c1 + [CH3] (methyl radical) | 67.1 |
| C-H | [CH]=CCOc1cccc(SC)c1 + [H] (hydrogen atom) | 112.1 |
| C-H | C=[C]COc1cccc(SC)c1 + [H] (hydrogen atom) | 109.8 |
| C-H | C=C[CH]Oc1cccc(SC)c1 + [H] (hydrogen atom) | 81.8 |
| C-H | C=CCOc1[c]ccc(SC)c1 + [H] (hydrogen atom) | 113.3 |
| C-H | C=CCOc1c[c]cc(SC)c1 + [H] (hydrogen atom) | 112.4 |
| C-H | C=CCOc1cc[c]c(SC)c1 + [H] (hydrogen atom) | 114.3 |
| C-H | [CH2]Sc1cccc(OCC=C)c1 + [H] (hydrogen atom) | 93.9 |
| C-H | C=CCOc1[c]c(SC)ccc1 + [H] (hydrogen atom) | 114.2 |

**O=C(O)C1OC1F**

| bond | radicals formed | bond dissociation enthalpy (kcal/mol) |
| --- | --- | --- |
| C-O | O=[C]C1OC1F + [OH] (hydroxyl radical) | 109.9 |
| C-C | O=[C]O + FC1[CH]O1 | 94.6 |
| C-F | O=C(O)C1[CH]O1 + [F] (fluorine atom) | 121.6 |
| O-H | [O]C(=O)C1OC1F + [H] (hydrogen atom) | 111.4 |
| C-H | O=C(O)[C]1OC1F + [H] (hydrogen atom) | 102.7 |
| C-H | O=C(O)C1O[C]1F + [H] (hydrogen atom) | 107.5 |

**N#CCC1C=CCCC1C(F)F**

| bond | radicals formed | bond dissociation enthalpy (kcal/mol) |
| --- | --- | --- |
| C-C | [C]#N + [CH2]C1C=CCCC1C(F)F | 121.2 |
| C-C | [CH2]C#N + FC(F)C1[CH]C=CCC1 | 66.6 |
| C-C | N#CCC1[CH]CCC=C1 + F[CH]F | 94.0 |
| C-F | N#CCC1C=CCCC1[CH]F + [F] (fluorine atom) | 120.4 |
| C-H | N#C[CH]C1C=CCCC1C(F)F + [H] (hydrogen atom) | 93.7 |
| C-H | N#CC[C]1C=CCCC1C(F)F + [H] (hydrogen atom) | 83.1 |
| C-H | N#CCC1[C]=CCCC1C(F)F + [H] (hydrogen atom) | 110.2 |
| C-H | N#CCC1C=[C]CCC1C(F)F + [H] (hydrogen atom) | 110.1 |
| C-H | N#CCC1C=C[CH]CC1C(F)F + [H] (hydrogen atom) | 84.7 |
| C-H | N#CCC1C=CC[CH]C1C(F)F + [H] (hydrogen atom) | 99.5 |
| C-H | N#CCC1C=CCC[C]1C(F)F + [H] (hydrogen atom) | 98.5 |
| C-H | N#CCC1C=CCCC1[C](F)F + [H] (hydrogen atom) | 100.7 |

**SC1CCCC(c2ccccc2)C1**

| bond | radicals formed | bond dissociation enthalpy (kcal/mol) |
| --- | --- | --- |
| C-S | [SH] (sulfanyl radical) + [CH]1CCCC(c2ccccc2)C1 | 75.0 |
| C-C | SC1C[CH]CCC1 + [c]1ccccc1 (phenyl radical) | 101.8 |
| S-H | [S]C1CCCC(c2ccccc2)C1 + [H] (hydrogen atom) | 87.7 |
| C-H | S[C]1CCCC(c2ccccc2)C1 + [H] (hydrogen atom) | 93.2 |
| C-H | SC1[CH]CCC(c2ccccc2)C1 + [H] (hydrogen atom) | 98.7 |
| C-H | SC1C[CH]CC(c2ccccc2)C1 + [H] (hydrogen atom) | 98.9 |
| C-H | SC1CC[CH]C(c2ccccc2)C1 + [H] (hydrogen atom) | 99.1 |
| C-H | SC1CCC[C](c2ccccc2)C1 + [H] (hydrogen atom) | 88.7 |
| C-H | SC1CCCC(c2[c]cccc2)C1 + [H] (hydrogen atom) | 111.9 |
| C-H | SC1CCCC(c2c[c]ccc2)C1 + [H] (hydrogen atom) | 112.4 |
| C-H | SC1CCCC(c2cc[c]cc2)C1 + [H] (hydrogen atom) | 112.9 |
| C-H | SC1[CH]C(c2ccccc2)CCC1 + [H] (hydrogen atom) | 98.6 |

**CC(C)CC(=O)Cc1ccc(C(F)(F)F)cc1**

| bond | radicals formed | bond dissociation enthalpy (kcal/mol) |
| --- | --- | --- |
| C-C | [CH3] (methyl radical) + C[CH]CC(=O)Cc1ccc(C(F)(F)F)cc1 | 89.2 |
| C-C | C[CH]C (isopropyl radical) + [CH2]C(=O)Cc1ccc(C(F)(F)F)cc1 | 83.2 |
| C-C | [CH2]C(C)C + O=[C]Cc1ccc(C(F)(F)F)cc1 | 85.4 |
| C-C | CC(C)C[C]=O + [CH2]c1ccc(C(F)(F)F)cc1 | 71.6 |
| C-C | [CH2]C(=O)CC(C)C + FC(F)(F)c1cc[c]cc1 | 97.9 |
| C-C | CC(C)CC(=O)Cc1cc[c]cc1 + F[C](F)F | 110.7 |
| C-F | CC(C)CC(=O)Cc1ccc([C](F)F)cc1 + [F] (fluorine atom) | 119.1 |
| C-H | [CH2]C(C)CC(=O)Cc1ccc(C(F)(F)F)cc1 + [H] (hydrogen atom) | 101.8 |
| C-H | C[C](C)CC(=O)Cc1ccc(C(F)(F)F)cc1 + [H] (hydrogen atom) | 97.0 |
| C-H | CC(C)[CH]C(=O)Cc1ccc(C(F)(F)F)cc1 + [H] (hydrogen atom) | 92.2 |
| C-H | CC(C)CC(=O)[CH]c1ccc(C(F)(F)F)cc1 + [H] (hydrogen atom) | 84.8 |
| C-H | CC(C)CC(=O)Cc1[c]cc(C(F)(F)F)cc1 + [H] (hydrogen atom) | 113.2 |
| C-H | CC(C)CC(=O)Cc1c[c]c(C(F)(F)F)cc1 + [H] (hydrogen atom) | 114.1 |

**CCc1cccc(SC)c1**

| bond | radicals formed | bond dissociation enthalpy (kcal/mol) |
| --- | --- | --- |
| C-C | [CH3] (methyl radical) + [CH2]c1cccc(SC)c1 | 77.5 |
| C-C | [CH2]C (ethyl radical) + CSc1c[c]ccc1 | 102.1 |
| C-S | CCc1c[c]ccc1 + C[S] | 86.2 |
| C-S | CCc1cccc([S])c1 + [CH3] (methyl radical) | 67.1 |
| C-H | [CH2]Cc1cccc(SC)c1 + [H] (hydrogen atom) | 101.7 |
| C-H | C[CH]c1cccc(SC)c1 + [H] (hydrogen atom) | 87.4 |
| C-H | CCc1[c]ccc(SC)c1 + [H] (hydrogen atom) | 113.2 |
| C-H | CCc1c[c]cc(SC)c1 + [H] (hydrogen atom) | 112.3 |
| C-H | CCc1cc[c]c(SC)c1 + [H] (hydrogen atom) | 112.4 |
| C-H | [CH2]Sc1cccc(CC)c1 + [H] (hydrogen atom) | 93.8 |
| C-H | CCc1[c]c(SC)ccc1 + [H] (hydrogen atom) | 112.0 |